**Computed bond dissociation enthalpy by substituent (gas phase, 298.15 K, machine-learned potential, ±0.5 kcal/mol)**

| substituent | molecule | product | bond dissociation enthalpy (kcal/mol) |
| --- | --- | --- | --- |
| acetamido | CC(=O)Nc1cnc(C(=O)O)nc1 | CC(=O)Nc1[c]nc(C(=O)O)nc1 + [H] | 105.7 |
| tert-butyl | CC(C)(C)c1cnc(C(=O)O)nc1 | CC(C)(C)c1[c]nc(C(=O)O)nc1 + [H] | 106.1 |
| cyclopropyl | O=C(O)c1ncc(C2CC2)cn1 | O=C(O)c1n[c]c(C2CC2)cn1 + [H] | 107.1 |
| isopropyl | CC(C)c1cnc(C(=O)O)nc1 | CC(C)c1[c]nc(C(=O)O)nc1 + [H] | 107.2 |
| formyl | O=Cc1cnc(C(=O)O)nc1 | O=Cc1[c]nc(C(=O)O)nc1 + [H] | 107.3 |
| trifluoromethyl | O=C(O)c1ncc(C(F)(F)F)cn1 | O=C(O)c1n[c]c(C(F)(F)F)cn1 + [H] | 108.2 |
| chloro | O=C(O)c1ncc(Cl)cn1 | O=C(O)c1n[c]c(Cl)cn1 + [H] | 108.6 |
| cyano | N#Cc1cnc(C(=O)O)nc1 | N#Cc1[c]nc(C(=O)O)nc1 + [H] | 109.6 |

| substituent | molecule | product | bond dissociation enthalpy (kcal/mol) |
| --- | --- | --- | --- |
| H | CNC(=O)NCOC | CNC(=O)[N]COC + [H] | 104.1 |
| aminomethyl | COCNC(=O)NCCN | COC[N]C(=O)NCCN + [H] | 104.1 |
| methylthio | COCNC(=O)NCSC | COC[N]C(=O)NCSC + [H] | 104.9 |
| chloro | COCNC(=O)NCCl | COC[N]C(=O)NCCl + [H] | 105.4 |
| mercapto | COCNC(=O)NCS | COC[N]C(=O)NCS + [H] | 105.6 |
| trifluoromethyl | COCNC(=O)NCC(F)(F)F | COC[N]C(=O)NCC(F)(F)F + [H] | 105.6 |
| dimethylamino | COCNC(=O)NCN(C)C | COC[N]C(=O)NCN(C)C + [H] | 105.7 |
| nitro | COCNC(=O)NC[N+](=O)[O-] | COC[N]C(=O)NC[N+](=O)[O-] + [H] | 107.4 |